# Computed reaction energies (gas phase, 298.15 K, ±3 kJ/mol)

reaction: type, ΔH (kJ/mol), ΔG (kJ/mol), log10 K
C#Cc1ccncc1C(N)=O + O (water) -> C#Cc1ccncc1C(=O)O + N (ammonia): hydrolysis of the C(=O)-N bond, 11, 12, -2.0
C#Cc1ccncc1C(N)=O + O[N+](=O)[O-] (nitric acid) -> C#Cc1ccnc([N+](=O)[O-])c1C(N)=O + O (water): nitration of the aromatic ring with nitric acid, -96, -92, 16.1
C#Cc1ccncc1C(N)=O + C (methane) -> C#Cc1ccncc1C + NC=O (formamide): exchange of groups with methane, 22, 10, -1.7
C#Cc1ccncc1C(N)=O + O[N+](=O)[O-] (nitric acid) -> C#Cc1c(C(N)=O)cncc1[N+](=O)[O-] + O (water): nitration of the aromatic ring with nitric acid, -94, -88, 15.4
C#Cc1ccncc1C(N)=O + ClCl (chlorine) -> C#Cc1c(Cl)cncc1C(N)=O + Cl (hydrogen chloride): chlorination of the aromatic ring, -113, -110, 19.3
C#Cc1ccncc1C(N)=O + ClCl (chlorine) -> C#Cc1cc(Cl)ncc1C(N)=O + Cl (hydrogen chloride): chlorination of the aromatic ring, -126, -124, 21.8
C#Cc1ccncc1C(N)=O + [H][H] (hydrogen) -> C=Cc1ccncc1C(N)=O: hydrogenation of the C#C bond to C=C, -171, -134, 23.5
C#Cc1ccncc1C(N)=O + C (methane) -> C#C (acetylene) + Cc1ccncc1C(N)=O: exchange of groups with methane, 25, 24, -4.2
C#Cc1ccncc1C1CC1 + ClCl (chlorine) -> C#Cc1c(Cl)cncc1C1CC1 + Cl (hydrogen chloride): chlorination of the aromatic ring, -116, -114, 20.0
C#Cc1ccncc1C1CC1 + O[N+](=O)[O-] (nitric acid) -> C#Cc1cc([N+](=O)[O-])ncc1C1CC1 + O (water): nitration of the aromatic ring with nitric acid, -119, -114, 19.9
C#Cc1ccncc1C1CC1 + [H][H] (hydrogen) -> C#Cc1ccncc1C(C)C: opening of the three-membered ring with hydrogen, -155, -121, 21.2
C#Cc1ccncc1C1CC1 + [H][H] (hydrogen) -> C#Cc1ccncc1CCC: opening of the three-membered ring with hydrogen, -155, -123, 21.5
C#Cc1ccncc1C1CC1 + ClCl (chlorine) -> C#Cc1ccnc(Cl)c1C1CC1 + Cl (hydrogen chloride): chlorination of the aromatic ring, -123, -120, 21.0
C#Cc1ccncc1C1CC1 + ClCl (chlorine) -> C#Cc1ccncc1C1(Cl)CC1 + Cl (hydrogen chloride): chlorination of a saturated carbon, -118, -114, 20.0
C#Cc1ccncc1C1CC1 + C (methane) -> C#C (acetylene) + Cc1ccncc1C1CC1: exchange of groups with methane, 29, 28, -4.9
C#Cc1ccncc1C1CC1 + [H][H] (hydrogen) -> C=Cc1ccncc1C1CC1: hydrogenation of the C#C bond to C=C, -171, -133, 23.4
C#Cc1ccncc1C=C + ClCl (chlorine) -> C#Cc1c(Cl)cncc1C=C + Cl (hydrogen chloride): chlorination of the aromatic ring, -115, -113, 19.8
C#Cc1ccncc1C=C + C (methane) -> C#Cc1ccncc1C + C=C (ethylene): exchange of groups with methane, 23, 18, -3.2
C#Cc1ccncc1C=C + O[N+](=O)[O-] (nitric acid) -> C#Cc1c(C=C)cncc1[N+](=O)[O-] + O (water): nitration of the aromatic ring with nitric acid, -99, -93, 16.3
C#Cc1ccncc1C=C + O (water) -> C#Cc1ccncc1CCO: addition of water to the C=C bond, -34, 12, -2.2
C#Cc1ccncc1C=C + Br (hydrogen bromide) -> C#Cc1ccncc1C(C)Br: addition of hydrogen bromide to the C=C bond, -67, -21, 3.7
C#Cc1ccncc1C=C + [H][H] (hydrogen) -> C=Cc1ccncc1C=C: hydrogenation of the C#C bond to C=C, -169, -131, 23.0
C#Cc1ccncc1C=C + BrBr (bromine) -> C#Cc1ccncc1C(Br)CBr: addition of bromine to the C=C bond, -109, -60, 10.5
C#Cc1ccncc1C=C + Cl (hydrogen chloride) -> C#Cc1ccncc1C(C)Cl: addition of hydrogen chloride to the C=C bond, -58, -13, 2.2
C#Cc1ccncc1CO + O[N+](=O)[O-] (nitric acid) -> C#Cc1ccnc([N+](=O)[O-])c1CO + O (water): nitration of the aromatic ring with nitric acid, -114, -107, 18.7
C#Cc1ccncc1CO + C (methane) -> C#Cc1ccncc1C + CO (methanol): exchange of groups with methane, 17, 7, -1.3
C#Cc1ccncc1CO + [H][H] (hydrogen) -> C=Cc1ccncc1CO: hydrogenation of the C#C bond to C=C, -170, -133, 23.3
C#Cc1ccncc1CO -> C#Cc1ccncc1C=O + [H][H] (hydrogen): loss of hydrogen from the alcohol, 70, 34, -5.9
C#Cc1ccncc1CO + ClCl (chlorine) -> C#Cc1ccncc1C(O)Cl + Cl (hydrogen chloride): chlorination of a saturated carbon, -133, -130, 22.7
C#Cc1ccncc1CO + O[N+](=O)[O-] (nitric acid) -> C#Cc1cc([N+](=O)[O-])ncc1CO + O (water): nitration of the aromatic ring with nitric acid, -116, -111, 19.4
C#Cc1ccncc1CO + ClCl (chlorine) -> C#Cc1c(Cl)cncc1CO + Cl (hydrogen chloride): chlorination of the aromatic ring, -116, -113, 19.9
C#Cc1ccncc1CO + ClCl (chlorine) -> C#Cc1cc(Cl)ncc1CO + Cl (hydrogen chloride): chlorination of the aromatic ring, -126, -124, 21.8
C#Cc1ccncc1Cc1ccccc1 + ClCl (chlorine) -> C#Cc1c(Cl)cncc1Cc1ccccc1 + Cl (hydrogen chloride): chlorination of the aromatic ring, -116, -112, 19.7
C#Cc1ccncc1Cc1ccccc1 + ClCl (chlorine) -> C#Cc1ccncc1C(Cl)c1ccccc1 + Cl (hydrogen chloride): chlorination of a saturated carbon, -113, -110, 19.3
C#Cc1ccncc1Cc1ccccc1 + C (methane) -> C#Cc1ccncc1C + Cc1ccccc1 (toluene): exchange of groups with methane, 10, -5, 0.8
C#Cc1ccncc1Cc1ccccc1 + O[N+](=O)[O-] (nitric acid) -> C#Cc1ccnc([N+](=O)[O-])c1Cc1ccccc1 + O (water): nitration of the aromatic ring with nitric acid, -112, -106, 18.5
C#Cc1ccncc1Cc1ccccc1 + [H][H] (hydrogen) -> C=Cc1ccncc1Cc1ccccc1: hydrogenation of the C#C bond to C=C, -171, -133, 23.3
C#Cc1ccncc1Cc1ccccc1 + O[N+](=O)[O-] (nitric acid) -> C#Cc1cc([N+](=O)[O-])ncc1Cc1ccccc1 + O (water): nitration of the aromatic ring with nitric acid, -118, -111, 19.5
C#Cc1ccncc1Cc1ccccc1 + ClCl (chlorine) -> C#Cc1ccncc1Cc1ccccc1Cl + Cl (hydrogen chloride): chlorination of the aromatic ring, -124, -121, 21.1
C#Cc1ccncc1Cc1ccccc1 + C (methane) -> C#C (acetylene) + Cc1ccncc1Cc1ccccc1: exchange of groups with methane, 28, 27, -4.7
C#Cc1ccncc1Cl + C (methane) -> C#C (acetylene) + Cc1ccncc1Cl: exchange of groups with methane, 20, 19, -3.3
C#Cc1ccncc1Cl + ClCl (chlorine) -> C#Cc1cc(Cl)ncc1Cl + Cl (hydrogen chloride): chlorination of the aromatic ring, -124, -122, 21.4
C#Cc1ccncc1Cl + O[N+](=O)[O-] (nitric acid) -> C#Cc1ccnc([N+](=O)[O-])c1Cl + O (water): nitration of the aromatic ring with nitric acid, -95, -91, 15.9
C#Cc1ccncc1Cl + ClCl (chlorine) -> C#Cc1c(Cl)cncc1Cl + Cl (hydrogen chloride): chlorination of the aromatic ring, -113, -109, 19.1
C#Cc1ccncc1Cl + O[N+](=O)[O-] (nitric acid) -> C#Cc1c(Cl)cncc1[N+](=O)[O-] + O (water): nitration of the aromatic ring with nitric acid, -93, -88, 15.4
C#Cc1ccncc1NC(C)=O + O[N+](=O)[O-] (nitric acid) -> C#Cc1c(NC(C)=O)cncc1[N+](=O)[O-] + O (water): nitration of the aromatic ring with nitric acid, -100, -94, 16.4
C#Cc1ccncc1NC(C)=O + C (methane) -> C#Cc1ccncc1NC=O + CC (ethane): exchange of groups with methane, 37, 37, -6.5
C#Cc1ccncc1NC(C)=O + ClCl (chlorine) -> C#Cc1ccncc1NC(=O)CCl + Cl (hydrogen chloride): chlorination of a saturated carbon, -111, -106, 18.5
C#Cc1ccncc1NC(C)=O + O (water) -> C#Cc1ccncc1N + CC(=O)O (acetic acid): hydrolysis of the C(=O)-N bond, 1, -4, 0.6
C#Cc1ccncc1NC(C)=O + ClCl (chlorine) -> C#Cc1cc(Cl)ncc1NC(C)=O + Cl (hydrogen chloride): chlorination of the aromatic ring, -126, -124, 21.7
C#Cc1ccncc1NC(C)=O + [H][H] (hydrogen) -> C=Cc1ccncc1NC(C)=O: hydrogenation of the C#C bond to C=C, -159, -121, 21.2
C#Cc1ccncc1NC(C)=O + O[N+](=O)[O-] (nitric acid) -> C#Cc1ccnc([N+](=O)[O-])c1NC(C)=O + O (water): nitration of the aromatic ring with nitric acid, -101, -94, 16.5
C#Cc1ccncc1NC(C)=O + ClCl (chlorine) -> C#Cc1c(Cl)cncc1NC(C)=O + Cl (hydrogen chloride): chlorination of the aromatic ring, -116, -113, 19.8
C#Cc1ccncc1O + [H][H] (hydrogen) -> C=Cc1ccncc1O: hydrogenation of the C#C bond to C=C, -165, -129, 22.6
C#Cc1ccncc1O + C (methane) -> C#C (acetylene) + Cc1ccncc1O: exchange of groups with methane, 33, 32, -5.6
C#Cc1ccncc1O + ClCl (chlorine) -> C#Cc1cc(Cl)ncc1O + Cl (hydrogen chloride): chlorination of the aromatic ring, -124, -122, 21.4
C#Cc1ccncc1O + O[N+](=O)[O-] (nitric acid) -> C#Cc1cc([N+](=O)[O-])ncc1O + O (water): nitration of the aromatic ring with nitric acid, -119, -114, 19.9
C#Cc1ccncc1O + ClCl (chlorine) -> C#Cc1ccnc(Cl)c1O + Cl (hydrogen chloride): chlorination of the aromatic ring, -125, -123, 21.5
C#Cc1ccncc1O + O[N+](=O)[O-] (nitric acid) -> C#Cc1c(O)cncc1[N+](=O)[O-] + O (water): nitration of the aromatic ring with nitric acid, -101, -95, 16.6
C#Cc1ccncc1OC + ClCl (chlorine) -> C#Cc1c(Cl)cncc1OC + Cl (hydrogen chloride): chlorination of the aromatic ring, -116, -114, 19.9
C#Cc1ccncc1OC + C (methane) -> C#C (acetylene) + COc1cnccc1C: exchange of groups with methane, 23, 22, -3.9
C#Cc1ccncc1OC + [H][H] (hydrogen) -> C=Cc1ccncc1OC: hydrogenation of the C#C bond to C=C, -175, -138, 24.2
C#Cc1ccncc1OC + ClCl (chlorine) -> C#Cc1ccnc(Cl)c1OC + Cl (hydrogen chloride): chlorination of the aromatic ring, -116, -116, 20.3
C#Cc1ccncc1OC + O[N+](=O)[O-] (nitric acid) -> C#Cc1c(OC)cncc1[N+](=O)[O-] + O (water): nitration of the aromatic ring with nitric acid, -98, -93, 16.3
C#Cc1ccncc1OC + O[N+](=O)[O-] (nitric acid) -> C#Cc1ccnc([N+](=O)[O-])c1OC + O (water): nitration of the aromatic ring with nitric acid, -100, -96, 16.7
C#Cc1ccncc1OC + ClCl (chlorine) -> C#Cc1ccncc1OCCl + Cl (hydrogen chloride): chlorination of a saturated carbon, -123, -120, 21.0
C#Cc1ccncc1S + O[N+](=O)[O-] (nitric acid) -> C#Cc1c(S)cncc1[N+](=O)[O-] + O (water): nitration of the aromatic ring with nitric acid, -97, -91, 16.0
C#Cc1ccncc1S + ClCl (chlorine) -> C#Cc1ccnc(Cl)c1S + Cl (hydrogen chloride): chlorination of the aromatic ring, -127, -123, 21.6
C#Cc1ccncc1S + O[N+](=O)[O-] (nitric acid) -> C#Cc1ccnc([N+](=O)[O-])c1S + O (water): nitration of the aromatic ring with nitric acid, -107, -99, 17.4
C#Cc1ccncc1S + C (methane) -> C#C (acetylene) + Cc1ccncc1S: exchange of groups with methane, 30, 30, -5.2
C#Cc1ccncc1S + [H][H] (hydrogen) -> C=Cc1ccncc1S: hydrogenation of the C#C bond to C=C, -170, -133, 23.3
C#Cc1ccncc1S + ClCl (chlorine) -> C#Cc1c(S)cncc1Cl + Cl (hydrogen chloride): chlorination of the aromatic ring, -115, -113, 19.7
C#Cc1ccncc1S(C)(=O)=O + [H][H] (hydrogen) -> C=Cc1ccncc1S(C)(=O)=O: hydrogenation of the C#C bond to C=C, -180, -142, 24.8
C#Cc1ccncc1S(C)(=O)=O + ClCl (chlorine) -> C#Cc1ccnc(Cl)c1S(C)(=O)=O + Cl (hydrogen chloride): chlorination of the aromatic ring, -96, -93, 16.3
C#Cc1ccncc1S(C)(=O)=O + ClCl (chlorine) -> C#Cc1c(Cl)cncc1S(C)(=O)=O + Cl (hydrogen chloride): chlorination of the aromatic ring, -112, -110, 19.2
C#Cc1ccncc1S(C)(=O)=O + C (methane) -> C#C (acetylene) + Cc1ccncc1S(C)(=O)=O: exchange of groups with methane, 21, 20, -3.5
C#Cc1ccncc1S(C)(=O)=O + O[N+](=O)[O-] (nitric acid) -> C#Cc1ccnc([N+](=O)[O-])c1S(C)(=O)=O + O (water): nitration of the aromatic ring with nitric acid, -85, -78, 13.7
C#Cc1ccncc1S(C)(=O)=O + ClCl (chlorine) -> C#Cc1ccncc1S(=O)(=O)CCl + Cl (hydrogen chloride): chlorination of a saturated carbon, -96, -94, 16.4
C#Cc1ccncc1S(C)(=O)=O + O[N+](=O)[O-] (nitric acid) -> C#Cc1c([N+](=O)[O-])cncc1S(C)(=O)=O + O (water): nitration of the aromatic ring with nitric acid, -90, -84, 14.8
C#Cc1ccncc1SC + O[N+](=O)[O-] (nitric acid) -> C#Cc1cc([N+](=O)[O-])ncc1SC + O (water): nitration of the aromatic ring with nitric acid, -116, -110, 19.3
C#Cc1ccncc1SC + ClCl (chlorine) -> C#Cc1ccncc1SCCl + Cl (hydrogen chloride): chlorination of a saturated carbon, -113, -110, 19.2
C#Cc1ccncc1SC + ClCl (chlorine) -> C#Cc1cc(Cl)ncc1SC + Cl (hydrogen chloride): chlorination of the aromatic ring, -126, -124, 21.8
C#Cc1ccncc1SC + [H][H] (hydrogen) -> C=Cc1ccncc1SC: hydrogenation of the C#C bond to C=C, -176, -138, 24.2
C#Cc1ccncc1SC + ClCl (chlorine) -> C#Cc1ccnc(Cl)c1SC + Cl (hydrogen chloride): chlorination of the aromatic ring, -119, -117, 20.5
C#Cc1ccncc1SC + C (methane) -> C#C (acetylene) + CSc1cnccc1C: exchange of groups with methane, 27, 26, -4.5
C#Cc1ccncc1SC + O[N+](=O)[O-] (nitric acid) -> C#Cc1c(SC)cncc1[N+](=O)[O-] + O (water): nitration of the aromatic ring with nitric acid, -97, -92, 16.0
C#Cc1ccncc1SC + OO (hydrogen peroxide) -> C#Cc1ccncc1S(C)=O + O (water): oxidation of the sulfur atom with hydrogen peroxide, -210, -203, 35.6